## Conformers of COC(=O)[C@H]1OC[C@H]1F (computed, isolated molecules, atoms numbered as in the SMILES, hydrogens last, ±0.1 kcal/mol)

| conformer | shape | ΔE (kcal/mol) |
| --- | --- | --- |
| 1 | C1-O2-C3-O4 -3°; O2-C3-C5-O6 165° | 0.00 |
| 2 | C1-O2-C3-O4 1°; O2-C3-C5-O6 -24° | 0.39 |
| 3 | C1-O2-C3-O4 -177°; O2-C3-C5-O6 173° | 7.98 |